**Computed geometry and vibrations (isolated molecules, Å, at the energy minimum)**

C#C[C@@H](CN)Cc1ccco1, C9H11NO

22
C9H11NO
H -0.372 -0.668 -1.492
C -1.550 2.983 -0.049
C -0.973 1.954 -0.864
H 0.953 -4.752 -0.216
H -1.672 -1.259 -0.454
C 0.756 -3.730 -0.007
C -2.043 2.358 1.046
H -1.592 4.038 -0.253
H -0.476 2.063 -1.812
H 2.208 -0.723 1.272
C -1.165 0.785 -0.204
H -0.160 -1.072 1.518
C 1.558 -0.358 0.471
H 1.323 0.686 0.678
H -2.560 2.700 1.922
C 0.253 -1.158 0.511
C 0.518 -2.575 0.246
N 2.159 -0.436 -0.856
H 2.980 0.151 -0.904
O -1.817 1.017 0.974
H 2.462 -1.385 -1.038
C -0.789 -0.620 -0.489

Harmonic vibrations (cm^-1): 38, 50, 87, 115, 156, 203, 254, 285, 338, 361, 405, 504, 611, 626, 644, 652, 658, 739, 748, 803, 830, 855, 878, 899, 920, 951, 958, 1021, 1028, 1076, 1112, 1137, 1174, 1191, 1197, 1244, 1276, 1304, 1325, 1364, 1383, 1424, 1427, 1474, 1513, 1552, 1647, 1656, 2167, 3002, 3054, 3062, 3084, 3132, 3258, 3268, 3291, 3462, 3503, 3594
Zero-point energy: 4.957 eV
Entropy at 298.15 K (vibrations below 60 cm^-1 counted as 60): 432.0 J/(mol K)
Rotational constants (GHz): 2.422, 0.641, 0.570

ClC[C@@H]1CCC=C[C@@H]1CCl, C8H12Cl2

22
C8H12Cl2
C -0.789 -0.763 -1.328
Cl -1.267 -2.456 -1.656
H -0.728 -1.291 2.699
H 1.284 -1.128 -1.074
H -1.756 -1.261 1.293
H -0.075 2.423 1.000
H -0.198 1.808 -1.784
C -0.051 1.344 0.901
C -0.796 0.596 1.718
H -0.639 -0.310 -2.304
C 0.351 -1.442 0.836
H 1.289 -1.318 1.383
C 0.841 0.773 -0.174
H 0.220 -2.506 0.652
C 0.477 -0.688 -0.488
H -1.637 -0.292 -0.837
C 0.803 1.711 -1.372
H -1.425 1.084 2.452
C -0.797 -0.903 1.681
Cl 1.860 1.151 -2.699
H 1.874 0.772 0.191
H 1.160 2.698 -1.090

Harmonic vibrations (cm^-1): 57, 93, 112, 180, 190, 233, 268, 304, 388, 411, 464, 548, 569, 673, 754, 774, 779, 795, 858, 896, 944, 953, 988, 996, 1015, 1061, 1100, 1113, 1128, 1174, 1190, 1201, 1250, 1259, 1273, 1300, 1340, 1347, 1366, 1373, 1382, 1413, 1433, 1481, 1494, 1500, 1506, 1699, 3015, 3020, 3042, 3070, 3072, 3086, 3092, 3110, 3142, 3145, 3154, 3170
Zero-point energy: 5.067 eV
Entropy at 298.15 K (vibrations below 60 cm^-1 counted as 60): 417.0 J/(mol K)
Rotational constants (GHz): 1.102, 0.769, 0.509